Reaction energies, calculated (gas phase, 298.15 K, machine-learned potential, ±0.6 kcal/mol)

reaction	type	reaction enthalpy (kcal/mol)	ΔG (kcal/mol)
CSCOCC1CC1 + hydrogen, [H][H] ⇌ CSCOCC(C)C	opening of the three-membered ring with hydrogen	-38.5	-30.4
CSCOCC1CC1 + chlorine, ClCl ⇌ ClCSCOCC1CC1 + hydrogen chloride, Cl	chlorination of a saturated carbon	-28.0	-26.9